Conformers, calculated (isolated molecules, atoms numbered as in the SMILES, hydrogens last, machine-learned potential, ±0.4 kJ/mol):

CC#CCC(=O)/C=C\C(F)(F)F

{"conformer": "1", "shape": "C3-C4-C5-O6 131°; C4-C5-C7-C8 -95°; C7-C8-C9-F10 8°", "energy_above_the_lowest_kj_per_mol": 0.0}
{"conformer": "2", "shape": "C3-C4-C5-O6 171°; C4-C5-C7-C8 -68°; C7-C8-C9-F10 116°", "energy_above_the_lowest_kj_per_mol": 0.2}
{"conformer": "3", "shape": "C3-C4-C5-O6 139°; C4-C5-C7-C8 158°; C7-C8-C9-F10 -45°", "energy_above_the_lowest_kj_per_mol": 0.4}
{"conformer": "4", "shape": "C3-C4-C5-O6 139°; C4-C5-C7-C8 164°; C7-C8-C9-F10 -167°", "energy_above_the_lowest_kj_per_mol": 0.5}

CC#CCC(=O)/C=C/C(F)F

{"conformer": "1", "shape": "C3-C4-C5-O6 117°; C4-C5-C7-C8 -1°; C7-C8-C9-F10 119°", "energy_above_the_lowest_kj_per_mol": 0.0}
{"conformer": "2", "shape": "C3-C4-C5-O6 130°; C4-C5-C7-C8 -174°; C7-C8-C9-F10 -6°", "energy_above_the_lowest_kj_per_mol": 0.7}
{"conformer": "3", "shape": "C3-C4-C5-O6 -130°; C4-C5-C7-C8 173°; C7-C8-C9-F10 125°", "energy_above_the_lowest_kj_per_mol": 0.8}
{"conformer": "4", "shape": "C3-C4-C5-O6 -132°; C4-C5-C7-C8 -175°; C7-C8-C9-F10 -4°", "energy_above_the_lowest_kj_per_mol": 0.9}
{"conformer": "5", "shape": "C3-C4-C5-O6 -115°; C4-C5-C7-C8 1°; C7-C8-C9-F10 -8°", "energy_above_the_lowest_kj_per_mol": 2.5}

CC#CCC(=O)/C=C\C(F)F

{"conformer": "1", "shape": "C3-C4-C5-O6 -134°; C4-C5-C7-C8 -170°; C7-C8-C9-F10 133°", "energy_above_the_lowest_kj_per_mol": 0.0}
{"conformer": "2", "shape": "C3-C4-C5-O6 134°; C4-C5-C7-C8 169°; C7-C8-C9-F10 109°", "energy_above_the_lowest_kj_per_mol": 0.0}
{"conformer": "3", "shape": "C3-C4-C5-O6 134°; C4-C5-C7-C8 169°; C7-C8-C9-F10 -139°", "energy_above_the_lowest_kj_per_mol": 0.0}
{"conformer": "4", "shape": "C3-C4-C5-O6 -132°; C4-C5-C7-C8 -173°; C7-C8-C9-F10 134°", "energy_above_the_lowest_kj_per_mol": 0.0}
{"conformer": "5", "shape": "C3-C4-C5-O6 -125°; C4-C5-C7-C8 166°; C7-C8-C9-F10 -136°", "energy_above_the_lowest_kj_per_mol": 0.3}

CC#CCC(=O)/C=C/CC#N

{"conformer": "1", "shape": "C3-C4-C5-O6 132°; C4-C5-C7-C8 -179°; C7-C8-C9-C10 0°", "energy_above_the_lowest_kj_per_mol": 0.0}
{"conformer": "2", "shape": "C3-C4-C5-O6 -1°; C4-C5-C7-C8 180°; C7-C8-C9-C10 0°", "energy_above_the_lowest_kj_per_mol": 4.4}
{"conformer": "3", "shape": "C3-C4-C5-O6 116°; C4-C5-C7-C8 -1°; C7-C8-C9-C10 0°", "energy_above_the_lowest_kj_per_mol": 4.5}
{"conformer": "4", "shape": "C3-C4-C5-O6 123°; C4-C5-C7-C8 -5°; C7-C8-C9-C10 -124°", "energy_above_the_lowest_kj_per_mol": 4.7}
{"conformer": "5", "shape": "C3-C4-C5-O6 -131°; C4-C5-C7-C8 172°; C7-C8-C9-C10 122°", "energy_above_the_lowest_kj_per_mol": 6.3}

CC#CCC(=O)/C=C\CC#N

{"conformer": "1", "shape": "C3-C4-C5-O6 133°; C4-C5-C7-C8 -180°; C7-C8-C9-C10 -178°", "energy_above_the_lowest_kj_per_mol": 0.0}
{"conformer": "2", "shape": "C3-C4-C5-O6 131°; C4-C5-C7-C8 -178°; C7-C8-C9-C10 -180°", "energy_above_the_lowest_kj_per_mol": 0.0}
{"conformer": "3", "shape": "C3-C4-C5-O6 -130°; C4-C5-C7-C8 -175°; C7-C8-C9-C10 173°", "energy_above_the_lowest_kj_per_mol": 0.0}
{"conformer": "4", "shape": "C3-C4-C5-O6 130°; C4-C5-C7-C8 174°; C7-C8-C9-C10 -169°", "energy_above_the_lowest_kj_per_mol": 0.1}
{"conformer": "5", "shape": "C3-C4-C5-O6 135°; C4-C5-C7-C8 174°; C7-C8-C9-C10 -169°", "energy_above_the_lowest_kj_per_mol": 0.1}

CC#CCC(=O)/C=C\CC(=O)O

{"conformer": "1", "shape": "C3-C4-C5-O6 138°; C4-C5-C7-C8 158°; C7-C8-C9-C10 94°; C8-C9-C10-O11 102°; C9-C10-O12-H22 0°; hydrogen bond O12-H···O6 1.78 Å", "energy_above_the_lowest_kj_per_mol": 0.0}
{"conformer": "2", "shape": "C3-C4-C5-O6 129°; C4-C5-C7-C8 180°; C7-C8-C9-C10 -177°; C8-C9-C10-O11 -3°; C9-C10-O12-H22 180°", "energy_above_the_lowest_kj_per_mol": 1.6}
{"conformer": "3", "shape": "C3-C4-C5-O6 129°; C4-C5-C7-C8 178°; C7-C8-C9-C10 -176°; C8-C9-C10-O11 -4°; C9-C10-O12-H22 180°", "energy_above_the_lowest_kj_per_mol": 1.6}
{"conformer": "4", "shape": "C3-C4-C5-O6 -129°; C4-C5-C7-C8 -180°; C7-C8-C9-C10 177°; C8-C9-C10-O11 1°; C9-C10-O12-H22 -180°", "energy_above_the_lowest_kj_per_mol": 1.6}
{"conformer": "5", "shape": "C3-C4-C5-O6 -1°; C4-C5-C7-C8 -154°; C7-C8-C9-C10 -94°; C8-C9-C10-O11 -102°; C9-C10-O12-H22 0°; hydrogen bond O12-H···O6 1.78 Å", "energy_above_the_lowest_kj_per_mol": 3.5}